## Heats of reaction (computed, gas phase, 298.15 K, from a machine-learned potential, ±4 kJ/mol)

reaction	type	ΔH (kJ/mol)
CC(=O)Nc1cc(C=O)cc(-c2ccccc2)c1 + water, O = CC(=O)Nc1cc(-c2ccccc2)cc(C(O)O)c1	hydration of the carbonyl group	-15.9